Computed vibrations (gas phase, harmonic):

C#CCN(C)C(=O)COC, C7H11NO2

Frequencies (harmonic, cm-1): 43, 64, 70, 96, 116, 136, 184, 247, 260, 312, 339, 411, 422, 478, 502, 609, 649, 673, 732, 775, 933, 952, 974, 1013, 1044, 1135, 1155, 1173, 1187, 1224, 1271, 1299, 1318, 1378, 1385, 1440, 1471, 1479, 1498, 1501, 1502, 1509, 1514, 1533, 1728, 2173, 3011, 3034, 3045, 3065, 3074, 3105, 3106, 3138, 3149, 3174, 3461
Zero-point energy: 456.2 kJ/mol
Entropy at 298.15 K (vibrations below 60 cm^-1 counted as 60): 448.3 J/(mol K)
Rotational constants (GHz): 1.849, 0.955, 0.789

C#CCN(C)C(=O)CS, C6H9NOS

Frequencies (harmonic, cm-1): 50, 60, 78, 102, 120, 194, 249, 259, 297, 333, 412, 460, 491, 597, 654, 672, 696, 761, 780, 839, 935, 969, 1010, 1030, 1130, 1160, 1199, 1261, 1288, 1310, 1379, 1437, 1465, 1486, 1504, 1511, 1532, 1726, 2175, 2703, 3032, 3066, 3090, 3096, 3112, 3160, 3179, 3461
Zero-point energy: 367.9 kJ/mol
Entropy at 298.15 K (vibrations below 60 cm^-1 counted as 60): 433.3 J/(mol K)
Rotational constants (GHz): 1.714, 1.005, 0.773

C#CCN(C)C(=O)Cc1ccco1, C10H11NO2

Frequencies (harmonic, cm-1): 10, 36, 46, 60, 120, 137, 154, 237, 263, 295, 317, 347, 408, 429, 550, 605, 610, 638, 643, 650, 672, 744, 776, 801, 826, 880, 899, 932, 953, 957, 970, 1031, 1040, 1102, 1130, 1154, 1166, 1198, 1240, 1254, 1269, 1316, 1342, 1380, 1426, 1445, 1467, 1476, 1494, 1501, 1534, 1547, 1638, 1728, 2175, 3035, 3064, 3070, 3100, 3120, 3138, 3169, 3253, 3266, 3294, 3462
Zero-point energy: 502.3 kJ/mol
Entropy at 298.15 K (vibrations below 60 cm^-1 counted as 60): 474.9 J/(mol K)
Rotational constants (GHz): 1.305, 0.557, 0.480

C=C(C)CC(=O)N(C)CC#N, C8H12N2O

Frequencies (harmonic, cm-1): 24, 41, 47, 86, 108, 139, 176, 192, 275, 299, 338, 376, 398, 406, 425, 488, 579, 607, 699, 716, 810, 852, 915, 917, 947, 957, 994, 1040, 1051, 1070, 1138, 1157, 1209, 1262, 1294, 1318, 1330, 1376, 1423, 1442, 1451, 1463, 1473, 1486, 1495, 1496, 1499, 1536, 1703, 1728, 2293, 3033, 3034, 3064, 3072, 3094, 3097, 3118, 3135, 3141, 3146, 3194, 3230
Zero-point energy: 501.8 kJ/mol
Entropy at 298.15 K (vibrations below 60 cm^-1 counted as 60): 464.5 J/(mol K)
Rotational constants (GHz): 1.570, 0.749, 0.713

C=C(C)CC(=O)N(C)CC(=O)OC, C9H15NO3

Frequencies (harmonic, cm-1): 44, 47, 73, 83, 97, 103, 132, 154, 166, 178, 184, 248, 293, 355, 374, 394, 410, 426, 452, 498, 576, 608, 698, 701, 751, 814, 854, 906, 911, 947, 974, 995, 1019, 1038, 1058, 1074, 1138, 1153, 1185, 1201, 1218, 1249, 1269, 1300, 1317, 1327, 1402, 1422, 1438, 1448, 1455, 1475, 1479, 1484, 1494, 1496, 1497, 1498, 1508, 1536, 1700, 1728, 1809, 3037, 3041, 3057, 3061, 3065, 3104, 3108, 3111, 3132, 3136, 3145, 3148, 3174, 3182, 3224
Zero-point energy: 619.6 kJ/mol
Entropy at 298.15 K (vibrations below 60 cm^-1 counted as 60): 512.0 J/(mol K)
Rotational constants (GHz): 1.041, 0.688, 0.509

C=C(C)CC(=O)N(C)CC(C)=O, C9H15NO2

Frequencies (harmonic, cm-1): 32, 42, 74, 78, 94, 129, 132, 145, 177, 204, 294, 307, 351, 373, 404, 413, 451, 478, 489, 589, 638, 701, 714, 820, 822, 852, 862, 909, 949, 980, 994, 1032, 1052, 1073, 1075, 1143, 1152, 1202, 1209, 1256, 1297, 1317, 1347, 1382, 1401, 1423, 1442, 1445, 1451, 1474, 1476, 1484, 1487, 1492, 1498, 1502, 1537, 1700, 1714, 1787, 3035, 3039, 3043, 3052, 3059, 3102, 3104, 3113, 3113, 3116, 3131, 3138, 3165, 3177, 3227
Zero-point energy: 603.8 kJ/mol
Entropy at 298.15 K (vibrations below 60 cm^-1 counted as 60): 494.4 J/(mol K)
Rotational constants (GHz): 1.539, 0.608, 0.583